# Reaction thermochemistry (calculated, isolated molecules, 298.15 K, from a machine-learned potential, ±0.02 eV)

| reaction | heat of reaction (eV) | Gibbs energy of reaction (eV) |
| --- | --- | --- |
| CCC1CCNC1 + ClCl (chlorine) → CCC1(Cl)CCNC1 + Cl (hydrogen chloride) | -1.489 | -1.459 |
| CCC1CCNC1 + C (methane) → CC (ethane) + CC1CCNC1 | 0.126 | 0.077 |
| CCC1CCNC1 + ClCl (chlorine) → ClCCC1CCNC1 + Cl (hydrogen chloride) | -1.248 | -1.235 |
| C=CSC(C=C)CF + BrBr (bromine) → C=CC(CF)SC(Br)CBr | -1.175 | -0.676 |
| C=CSC(C=C)CF + BrBr (bromine) → C=CSC(CF)C(Br)CBr | -1.151 | -0.648 |
| C=CSC(C=C)CF + C (methane) → C=CC (propene) + C=CSCCF | 0.148 | 0.032 |
| C=CSC(C=C)CF + ClCl (chlorine) → C=CSC(C=C)C(F)Cl + Cl (hydrogen chloride) | -1.283 | -1.270 |
| C=CSC(C=C)CF + C=CC=C (1,3-butadiene) → C=CSC(CF)C1CC=CCC1 | -1.736 | -1.103 |
| C=CSC(C=C)CF + Cl (hydrogen chloride) → C=CSC(CF)C(C)Cl | -0.748 | -0.291 |
| C=CSC(C=C)CF + OO (hydrogen peroxide) → C=CC(CF)S(=O)C=C + O (water) | -2.184 | -2.119 |
| C=CSC(C=C)CF + O (water) → C=CC(CF)SCCO | -0.344 | 0.159 |
| C=COCC=CC(F)F + BrBr (bromine) → C=COCC(Br)C(Br)C(F)F | -1.129 | -0.611 |
| C=COCC=CC(F)F + O (water) → C=COCCC(O)C(F)F | -0.549 | -0.056 |
| C=COCC=CC(F)F + Br (hydrogen bromide) → FC(F)C=CCOCCBr | -0.528 | -0.091 |
| C=COCC=CC(F)F + C=CC=C (1,3-butadiene) → FC(F)C=CCOC1CC=CCC1 | -1.633 | -0.992 |
| C=COCC=CC(F)F + Cl (hydrogen chloride) → C=COCC(Cl)CC(F)F | -0.707 | -0.223 |
| C=COCC=CC(F)F + Br (hydrogen bromide) → C=COCC(Br)CC(F)F | -0.856 | -0.381 |
| C=COCC=CC(F)F + [H][H] (hydrogen) → CCOCC=CC(F)F | -1.154 | -0.786 |
| C=COCC=CC(F)F + Cl (hydrogen chloride) → C=COCCC(Cl)C(F)F | -0.694 | -0.212 |
| FC([SiH3])CC1CC1 + C (methane) → CC(F)[SiH3] + CC1CC1 (methylcyclopropane) | 0.132 | 0.031 |
| FC([SiH3])CC1CC1 + ClCl (chlorine) → FC([SiH3])C(Cl)C1CC1 + Cl (hydrogen chloride) | -1.305 | -1.276 |
| FC([SiH3])CC1CC1 + C (methane) → CCC1CC1 (ethylcyclopropane) + FC[SiH3] | 0.271 | 0.166 |
| FC([SiH3])CC1CC1 + [H][H] (hydrogen) → CC(C)CC(F)[SiH3] | -1.625 | -1.296 |
| FC([SiH3])CC1CC1 + [H][H] (hydrogen) → CCCCC(F)[SiH3] | -1.544 | -1.230 |
| FC([SiH3])CC1CC1 + ClCl (chlorine) → FC([SiH3])CC1CC1Cl + Cl (hydrogen chloride) | -1.235 | -1.225 |
| Cc1cccnc1CN + ClCl (chlorine) → NCc1ncccc1CCl + Cl (hydrogen chloride) | -1.180 | -1.136 |
| Cc1cccnc1CN + O[N+](=O)[O-] (nitric acid) → Cc1cc([N+](=O)[O-])cnc1CN + O (water) | -1.263 | -1.206 |
| Cc1cccnc1CN + O[N+](=O)[O-] (nitric acid) → Cc1c([N+](=O)[O-])ccnc1CN + O (water) | -1.123 | -1.042 |
| Cc1cccnc1CN + ClCl (chlorine) → Cc1cc(Cl)cnc1CN + Cl (hydrogen chloride) | -1.244 | -1.225 |
| Cc1cccnc1CN + C (methane) → CN (methylamine) + Cc1cccnc1C | 0.177 | 0.099 |
| Cc1cccnc1CN + ClCl (chlorine) → Cc1c(Cl)ccnc1CN + Cl (hydrogen chloride) | -1.259 | -1.244 |
| Cc1cccnc1CN + ClCl (chlorine) → Cc1cccnc1C(N)Cl + Cl (hydrogen chloride) | -1.541 | -1.485 |
| CC#CCBr + [H][H] (hydrogen) → CC=CCBr | -1.791 | -1.371 |
| CC#CCBr + C (methane) → C#CC (propyne) + CCBr (bromoethane) | 0.124 | 0.125 |
| CC#CCBr + C (methane) → CBr (bromomethane) + CC#CC | 0.033 | 0.028 |
| CC#CCBr + ClCl (chlorine) → CC#CC(Cl)Br + Cl (hydrogen chloride) | -1.016 | -0.996 |
| CC#CCBr + N (ammonia) → CC#CCN + Br (hydrogen bromide) | 0.159 | 0.185 |
| CC#CCBr + Cl (hydrogen chloride) → CC#CCCl + Br (hydrogen bromide) | 0.121 | 0.120 |
| CC#CCBr + ClCl (chlorine) → ClCC#CCBr + Cl (hydrogen chloride) | -1.016 | -0.980 |